# Bridge cut from table salt, Na12Cl12, heated, 1.5 ps at each temperature, calculated

temperature (K)	bonds left from before heating	pieces	outcome
300	100%	1	bends but holds
700	97%	1	bends but holds
1100	79%	1	rearranges
1600	67%	1	loses its order
2200	64%	1	loses its order

---

# Spiral cut from silver, Ag48

Root-mean-square spreads of the atoms along three axes (Å): as cut 4.7 × 4.3 × 3.6, relaxed 3.1 × 2.7 × 2.0

Energy released: 34.5 eV, error not measured